Computed vibrations of O=[N+]([O-])[C@H]1C[C@@H]2CC[C@H]3CCC[C@@]3(CCc3ccccc3)[C@H]21, C19H25NO2 (gas phase, harmonic)

Vibrational wavenumbers, cm⁻¹: 26, 51, 58, 62, 72, 81, 96, 121, 135, 180, 218, 244, 246, 306, 317, 324, 346, 382, 407, 412, 414, 436, 448, 500, 512, 541, 570, 602, 628, 646, 693, 706, 712, 718, 754, 767, 770, 805, 829, 844, 861, 862, 870, 901, 917, 920, 943, 953, 963, 969, 988, 989, 996, 1005, 1014, 1019, 1035, 1041, 1049, 1060, 1076, 1085, 1098, 1114, 1128, 1133, 1166, 1172, 1183, 1196, 1200, 1210, 1222, 1229, 1241, 1245, 1251, 1260, 1270, 1277, 1291, 1305, 1310, 1322, 1329, 1332, 1339, 1347, 1354, 1355, 1371, 1378, 1385, 1395, 1398, 1416, 1430, 1476, 1483, 1484, 1489, 1492, 1498, 1502, 1512, 1524, 1532, 1594, 1630, 1652, 3014, 3018, 3027, 3032, 3035, 3037, 3053, 3059, 3064, 3069, 3070, 3073, 3075, 3079, 3083, 3087, 3102, 3118, 3147, 3155, 3161, 3178, 3186, 3196, 3207
Zero-point energy: 1078.7 kJ/mol
Entropy at 298.15 K (vibrations below 60 cm^-1 counted as 60): 586.6 J/(mol K)
Rotational constants (GHz): 0.421, 0.250, 0.224